## Reaction enthalpies from bond strengths (calculated, isolated molecules, 298.15 K, bond dissociation enthalpies in kJ/mol, ±2 kJ/mol)

FC=CCCl + hydrogen sulfide, S → FC=CCS + hydrogen chloride, Cl; broken C-Cl in FC=CCCl 287.6, S-H in hydrogen sulfide, S 380.5; formed C-S in FC=CCS 250.5, Cl-H in hydrogen chloride, Cl 431.1; ΔH 668.1 - 681.6 = -13.5 kJ/mol

C#CCNC(=O)CC=C + chlorine, ClCl → C#CCNC(=O)C(Cl)C=C + hydrogen chloride, Cl; broken C-H in C#CCNC(=O)CC=C 344.9, Cl-Cl in chlorine, ClCl 242.0; formed C-Cl in C#CCNC(=O)C(Cl)C=C 271.2, H-Cl in hydrogen chloride, Cl 431.1; ΔH 586.9 - 702.3 = -115.4 kJ/mol